**Computed tautomers (gas phase, 298.15 K, ±1.2 to 4 kJ/mol)**

tautomer A: tautomer B | ΔH (A to B) (kJ/mol) | ΔG (A to B) (kJ/mol) | B at equilibrium (%)
- CN(C)C1(C)Cc2cccc(CCCc3n[nH]c(=NN)[nH]3)c2C1: CN(C)C1(C)Cc2cccc(CCCc3nnc(NN)[nH]3)c2C1 | -10 | -13 | >99
- CN(C)C1(C)Cc2cccc(CCC=C3N=C(NN)NN3)c2C1: CN(C)C1(C)Cc2cccc(CCCc3nnc(NN)[nH]3)c2C1 | -99 | -98 | >99
- CN(C)C1(C)Cc2cccc(CCC=C3NNC(=NN)N3)c2C1: CN(C)C1(C)Cc2cccc(CCCc3nnc(NN)[nH]3)c2C1 | -103 | -104 | >99
- CN(C)C1(C)Cc2cccc(CCCc3nc(NN)n[nH]3)c2C1: CN(C)C1(C)Cc2cccc(CCCc3nnc(NN)[nH]3)c2C1 | 20 | 22 | <1
- C=C(O)OCOS(=O)(=O)OC: COS(=O)(=O)OCOC(C)=O | -104 | -107 | >99
- CC(O)=Nc1cccc(OCCl)c1: CC(=O)Nc1cccc(OCCl)c1 | -44 | -47 | >99
- C=C(O)Nc1cccc(OCCl)c1: CC(=O)Nc1cccc(OCCl)c1 | -100 | -103 | >99
- C=C(O)Nc1ccc2cc(O)oc2c1: CC(=O)Nc1ccc2cc(O)oc2c1 | -103 | -105 | >99
- C=C(O)Nc1ccc2c(c1)OC(=O)C2: CC(=O)Nc1ccc2cc(O)oc2c1 | -42 | -46 | >99
- CC(=O)Nc1ccc2c(c1)OC(=O)C2: CC(=O)Nc1ccc2cc(O)oc2c1 | 58 | 57 | <1
- CC(O)=Nc1ccc2cc(O)oc2c1: CC(=O)Nc1ccc2cc(O)oc2c1 | -45 | -47 | >99
- C=C(O)c1cccc(N=C(O)CS)c1: CC(=O)c1cccc(NC(=O)CS)c1 | -102 | -105 | >99
- CC(=O)c1cccc(NC(O)C=S)c1: CC(=O)c1cccc(NC(=O)CS)c1 | -117 | -118 | >99
- CC(=O)c1cccc(NC(O)=CS)c1: CC(=O)c1cccc(NC(=O)CS)c1 | -84 | -86 | >99
- C=C(O)c1cccc(NC(O)C=S)c1: CC(=O)c1cccc(NC(=O)CS)c1 | -170 | -172 | >99
- C=C(C)C=CN: C=C(C)CC=N | 11 | 8 | 4
- C=C(O)OCC#CCCC: CCCC#CCOC(C)=O | -107 | -111 | >99
- N=CC=CC1=CCC(=N)C=C1: N=CC=Cc1ccc(N)cc1 | -111 | -109 | >99
- N=CCC=C1C=CC(=N)C=C1: N=CC=Cc1ccc(N)cc1 | -96 | -96 | >99
- N=C1C=CC(=CC=CN)C=C1: N=CC=Cc1ccc(N)cc1 | -67 | -68 | >99